Enthalpies of homolysis, computed (isolated molecules, 298.15 K, machine-learned potential, ±2 kJ/mol)

N=C(CBr)OCC(F)F:

bond: radicals formed, enthalpy of homolysis (kJ/mol)
- C-C: N=[C]OCC(F)F + [CH2]Br, 392
- C-Br: [CH2]C(=N)OCC(F)F + [Br] (bromine atom), 263
- C-O: N=[C]CBr + [O]CC(F)F, 420
- C-O: N=C([O])CBr + [CH2]C(F)F, 345
- C-C: [CH2]OC(=N)CBr + F[CH]F, 390
- C-F: N=C(CBr)OC[CH]F + [F] (fluorine atom), 500
- N-H: [N]=C(CBr)OCC(F)F + [H] (hydrogen atom), 423
- C-H: N=C([CH]Br)OCC(F)F + [H] (hydrogen atom), 388
- C-H: N=C(CBr)O[CH]C(F)F + [H] (hydrogen atom), 418
- C-H: N=C(CBr)OC[C](F)F + [H] (hydrogen atom), 428

N=C(CC(=O)O)OCC1CC1:

- C-C: N=[C]OCC1CC1 + [CH2]C(=O)O, 373
- C-C: [CH2]C(=N)OCC1CC1 + O=[C]O, 359
- C-O: N=C(C[C]=O)OCC1CC1 + [OH] (hydroxyl radical), 459
- C-O: N=[C]CC(=O)O + [O]CC1CC1, 413
- C-O: N=C([O])CC(=O)O + [CH2]C1CC1, 330
- C-C: [CH2]OC(=N)CC(=O)O + [CH]1CC1, 412
- N-H: [N]=C(CC(=O)O)OCC1CC1 + [H] (hydrogen atom), 416
- C-H: N=C([CH]C(=O)O)OCC1CC1 + [H] (hydrogen atom), 379
- O-H: N=C(CC([O])=O)OCC1CC1 + [H] (hydrogen atom), 464
- C-H: N=C(CC(=O)O)O[CH]C1CC1 + [H] (hydrogen atom), 403
- C-H: N=C(CC(=O)O)OC[C]1CC1 + [H] (hydrogen atom), 450
- C-H: N=C(CC(=O)O)OCC1[CH]C1 + [H] (hydrogen atom), 456

N=C(CC(F)(F)F)OCCF:

- C-C: N=[C]OCCF + [CH2]C(F)(F)F, 397
- C-C: [CH2]C(=N)OCCF + F[C](F)F, 385
- C-F: N=C(C[C](F)F)OCCF + [F] (fluorine atom), 532
- C-O: N=[C]CC(F)(F)F + [O]CCF, 412
- C-O: N=C([O])CC(F)(F)F + [CH2]CF, 340
- C-C: [CH2]OC(=N)CC(F)(F)F + [CH2]F, 381
- C-F: [CH2]COC(=N)CC(F)(F)F + [F] (fluorine atom), 471
- N-H: [N]=C(CC(F)(F)F)OCCF + [H] (hydrogen atom), 417
- C-H: N=C([CH]C(F)(F)F)OCCF + [H] (hydrogen atom), 408
- C-H: N=C(CC(F)(F)F)O[CH]CF + [H] (hydrogen atom), 410
- C-H: N=C(CC(F)(F)F)OC[CH]F + [H] (hydrogen atom), 417